Computed positions (Å) and forces (eV/Å, ±0.009), distorted molecules. Atoms in the order of the SMILES, hydrogens last

# N#CCCOc1ccccc1

Energy above the relaxed shape: 1.695 eV

atom  x (Å)   y (Å)   z (Å)   Fx (eV/Å)  Fy (eV/Å)  Fz (eV/Å)
N1    2.335   -2.666  -3.659  3.273      -12.336    -5.383
C2    2.063   -1.705  -3.284  -2.704     11.709     6.091
C3    1.812   -0.523  -2.502  -4.279     2.973      -1.871
C4    0.856   -0.685  -1.324  -0.793     -3.838     0.478
O5    0.553   0.502   -0.704  0.160      1.409      0.096
C6    -0.269  0.556   0.403   0.155      -1.576     0.178
C7    -0.440  1.815   0.985   1.953      0.944      -2.926
C8    -1.241  1.924   2.037   -1.780     0.794      4.431
C9    -1.786  0.746   2.672   -0.327     2.731      -0.354
C10   -1.628  -0.471  2.111   0.263      -0.568     0.293
C11   -0.848  -0.592  0.999   2.048      -1.268     -3.675
H12   2.613   0.039   -2.138  1.767      0.405      0.024
H13   1.186   0.210   -3.214  1.602      -1.236     1.262
H14   1.330   -1.432  -0.634  -0.173     0.727      -0.060
H15   -0.078  -1.239  -1.634  0.691      0.714      -0.056
H16   0.094   2.693   0.520   -0.755     -1.094     0.572
H17   -1.378  2.931   2.603   0.193      -1.877     -1.298
H18   -2.407  0.885   3.532   -0.110     -0.015     0.372
H19   -2.010  -1.345  2.571   -0.454     -0.606     0.340
H20   -0.618  -1.606  0.452   -0.730     2.008      1.485

# C#CCC(=N)CCC

Energy above the relaxed shape: 5.025 eV

atom  x (Å)   y (Å)   z (Å)   Fx (eV/Å)  Fy (eV/Å)  Fz (eV/Å)
C1    -3.159  0.566   0.962   -2.774     1.753      -1.443
C2    -2.103  -0.002  1.006   1.045      -1.768     0.666
C3    -0.925  -0.836  1.223   3.402      5.507      6.925
C4    0.519   0.185   1.100   -5.908     -2.793     -1.092
N5    1.335   0.272   1.962   -0.401     -3.520     5.903
C6    0.499   0.917   -0.063  -4.160     3.801      -2.985
C7    0.283   0.133   -1.286  8.051      3.588      -4.604
C8    1.495   -0.880  -1.496  -4.769     2.898      -8.385
H9    -4.104  1.105   0.614   2.032      -1.095     1.039
H10   -0.588  -1.095  2.452   -1.858     0.373      -3.464
H11   -0.726  -1.604  0.641   0.345      -3.608     -2.746
H12   2.157   0.669   1.784   3.791      2.671      -1.039
H13   -0.484  1.666   -0.044  2.345      -1.622     0.365
H14   1.320   1.547   -0.074  1.732      1.269      -0.515
H15   0.365   0.950   -2.337  -0.378     -2.310     3.126
H16   -0.575  -0.261  -1.364  -6.347     -3.043     -0.381
H17   1.374   -1.533  -2.523  0.100      1.646      2.469
H18   2.292   -0.279  -1.651  2.918      1.471      -0.130
H19   1.544   -1.490  -0.791  0.835      -5.220     6.289